# Calculated conformers of CN(C)C[C@H](N=O)C(=O)O (isolated molecules, atoms numbered as in the SMILES, hydrogens last, from a machine-learned potential, ±0.4 kJ/mol)

conformer	shape	relative energy (kJ/mol)
1	C1-N2-C4-C5 75°; N2-C4-C5-N6 176°; C4-C5-N6-O7 124°; C4-C5-C8-O9 148°; C5-C8-O10-H20 4°; hydrogen bond O10-H···N2 1.73 Å	0.00
2	C1-N2-C4-C5 -84°; N2-C4-C5-N6 70°; C4-C5-N6-O7 103°; C4-C5-C8-O9 -149°; C5-C8-O10-H20 -5°; hydrogen bond O10-H···N2 1.71 Å	1.93
3	C1-N2-C4-C5 -160°; N2-C4-C5-N6 -173°; C4-C5-N6-O7 -13°; C4-C5-C8-O9 138°; C5-C8-O10-H20 8°; hydrogen bond O10-H···N2 1.74 Å	5.65
4	C1-N2-C4-C5 68°; N2-C4-C5-N6 165°; C4-C5-N6-O7 97°; C4-C5-C8-O9 -117°; C5-C8-O10-H20 -178°	7.05
5	C1-N2-C4-C5 -169°; N2-C4-C5-N6 167°; C4-C5-N6-O7 7°; C4-C5-C8-O9 -116°; C5-C8-O10-H20 -179°	8.82